# Computed electron affinities of radicals (isolated molecules, 298.15 K, from a machine-learned potential, ±1.8 kJ/mol)

radical: anion; electron affinity (kJ/mol)
C[N+]([O-])=C[CH]C#N: C[N+]([O-])=C[CH-]C#N; 187
Cc1noc([S])n1: Cc1noc([S-])n1; 320